Calculated tautomeric equilibria (isolated molecules, 298.15 K, ±0.3 kcal/mol)

tautomer A	tautomer B	ΔH (A to B) (kcal/mol)	ΔG (A to B) (kcal/mol)	B at equilibrium (%)
NC(=O)COCO	N=C(O)COCO	12.0	12.4	<1
NC(=O)COCO	NC(O)=COCO	23.2	23.5	<1